Computed bonds broken and formed (gas phase, 298.15 K, bond dissociation enthalpies in kJ/mol, ±2 kJ/mol)

OB(O)C1=CCCC1 + Cl (hydrogen chloride) -> OB(O)C1=CCCC1Cl + [H][H] (hydrogen)
Broken: C-H in OB(O)C1=CCCC1 356, Cl-H in Cl (hydrogen chloride) 431
Formed: C-Cl in OB(O)C1=CCCC1Cl 300, H-H in [H][H] (hydrogen) 435
ΔH = 787 - 735 = 52 kJ/mol

C=Cc1ccncc1O + C (methane) -> CO (methanol) + C=Cc1ccncc1
Broken: O-C in C=Cc1ccncc1O 462, C-H in C (methane) 438
Formed: O-C in CO (methanol) 384, C-H in C=Cc1ccncc1 472
ΔH = 900 - 856 = 44 kJ/mol